Reaction enthalpies from bond strengths (computed, gas phase, 298.15 K, bond dissociation enthalpies in kcal/mol, from a machine-learned potential, ±0.5 kcal/mol):

COC(=O)c1cc(F)n[nH]1 + CCl → C + COC(=O)c1[nH]nc(F)c1Cl; broken H-C in COC(=O)c1cc(F)n[nH]1 123.0, C-Cl in CCl 83.6; formed H-C in C 104.7, C-Cl in COC(=O)c1[nH]nc(F)c1Cl 100.7; ΔH 206.6 - 205.4 = 1.2 kcal/mol